Conformers, calculated (isolated molecules, atoms numbered as in the SMILES, hydrogens last, ±0.1 kcal/mol):

COC(=O)[C@H]1C[C@H]([C@@](C)(C(F)F)[C@H]2CC[C@H](N)[C@H](F)O2)CO1:

| conformer | shape | energy above the lowest (kcal/mol) |
| --- | --- | --- |
| 1 | C1-O2-C3-O4 1°; O2-C3-C5-C6 91°; C6-C7-C8-C9 -53°; C7-C8-C10-F11 171°; C7-C8-C13-C14 -53°; C8 on C13 equatorial; N17 on C16 equatorial; F19 on C18 axial | 0.00 |
| 2 | C1-O2-C3-O4 1°; O2-C3-C5-C6 89°; C6-C7-C8-C9 -72°; C7-C8-C10-F11 -74°; C7-C8-C13-C14 55°; C8 on C13 equatorial; N17 on C16 equatorial; F19 on C18 axial | 0.06 |
| 3 | C1-O2-C3-O4 1°; O2-C3-C5-C6 89°; C6-C7-C8-C9 79°; C7-C8-C10-F11 -165°; C7-C8-C13-C14 -177°; C8 on C13 equatorial; N17 on C16 equatorial; F19 on C18 axial | 0.80 |
| 4 | C1-O2-C3-O4 1°; O2-C3-C5-C6 -90°; C6-C7-C8-C9 -56°; C7-C8-C10-F11 -71°; C7-C8-C13-C14 -49°; C8 on C13 equatorial; N17 on C16 equatorial; F19 on C18 axial | 1.09 |
| 5 | C1-O2-C3-O4 1°; O2-C3-C5-C6 83°; C6-C7-C8-C9 176°; C7-C8-C10-F11 71°; C7-C8-C13-C14 50°; C8 on C13 equatorial; N17 on C16 equatorial; F19 on C18 axial | 2.27 |

CC(C)N1[C@H](/C=C(\C(N)=O)c2cnc(NO)c(Cl)n2)C[C@@H]1C(=O)O:

| conformer | shape | energy above the lowest (kcal/mol) |
| --- | --- | --- |
| 1 | C1-C2-N4-C5 66°; N4-C5-C6-C7 162°; C6-C7-C8-N9 -152°; C7-C8-N9-H34 -179°; C6-C7-C11-C12 -42°; hydrogen bond N9-H···N19 2.03 Å; hydrogen bond O24-H···N4 1.96 Å | 0.00 |
| 2 | C1-C2-N4-C5 66°; N4-C5-C6-C7 169°; C6-C7-C8-N9 -156°; C7-C8-N9-H34 5°; C6-C7-C11-C12 -41°; hydrogen bond N9-H···N19 2.03 Å; hydrogen bond O16-H···N13 1.95 Å | 1.83 |
| 3 | C1-C2-N4-C5 67°; N4-C5-C6-C7 -62°; C6-C7-C8-N9 56°; C7-C8-N9-H34 -24°; C6-C7-C11-C12 -177°; hydrogen bond N9-H···N4 2.02 Å | 2.22 |
| 4 | C1-C2-N4-C5 179°; N4-C5-C6-C7 -170°; C6-C7-C8-N9 164°; C7-C8-N9-H34 -175°; C6-C7-C11-C12 40°; hydrogen bond N9-H···N19 2.02 Å; hydrogen bond O16-H···N13 1.96 Å | 5.13 |
| 5 | C1-C2-N4-C5 72°; N4-C5-C6-C7 152°; C6-C7-C8-N9 -133°; C7-C8-N9-H34 172°; C6-C7-C11-C12 -159°; hydrogen bond O16-H···N13 1.95 Å | 6.54 |